Bond lengths and angles of O=C1O[C@H](Cl)C[C@@H]1Br, calculated (gas phase, atoms numbered as in the SMILES, hydrogens last):

bond: length (Å)
- O1=C2: 1.188
- C2-O3: 1.369
- O3-C4: 1.408
- C4-Cl5: 1.784
- C4-C6: 1.527
- C6-C7: 1.515
- C7-Br8: 1.941
- C7-C2: 1.520

angle: value (degrees)
- O1-C2-O3: 122.5
- O1-C2-C7: 128.6
- O3-C2-C7: 108.9
- C2-O3-C4: 111.5
- O3-C4-Cl5: 110.0
- O3-C4-C6: 106.2
- Cl5-C4-C6: 112.3
- C4-C6-C7: 103.0
- C6-C7-Br8: 113.6
- C6-C7-C2: 103.6
- Br8-C7-C2: 108.4